**Bonds broken and formed (computed, gas phase, 298.15 K, bond dissociation enthalpies in kcal/mol, ±0.4 kcal/mol)**

CSCO + hydrogen ([H][H]) → OCS + methane (C)
Broken: S-C in CSCO 74.3, H-H in hydrogen ([H][H]) 104.1
Formed: S-H in OCS 87.3, C-H in methane (C) 104.7
ΔH = 178.4 - 192.0 = -13.6 kcal/mol

O=[N+]([O-])CO + ammonia (N) → N[N+](=O)[O-] + methanol (CO)
Broken: N-C in O=[N+]([O-])CO 60.2, N-H in ammonia (N) 107.2
Formed: N-N in N[N+](=O)[O-] 51.5, C-H in methanol (CO) 96.0
ΔH = 167.4 - 147.5 = 19.9 kcal/mol

OCC(F)(F)F + water (O) → OC(F)(F)F + methanol (CO)
Broken: C-C in OCC(F)(F)F 96.0, O-H in water (O) 118.6
Formed: C-O in OC(F)(F)F 114.6, C-H in methanol (CO) 96.0
ΔH = 214.6 - 210.6 = 4.0 kcal/mol